Calculated reaction enthalpies from bond strengths (gas phase, 298.15 K, bond dissociation enthalpies in kJ/mol, machine-learned potential, ±2 kJ/mol):

CNC1CCSC1OC + hydrogen chloride, Cl → chloromethane, CCl + COC1SCCC1N
Broken: C-N in CNC1CCSC1OC 346.1, Cl-H in hydrogen chloride, Cl 431.1
Formed: C-Cl in chloromethane, CCl 349.7, N-H in COC1SCCC1N 423.7
ΔH = 777.2 - 773.4 = 3.8 kJ/mol